## Geometry and vibrations, calculated (gas phase, Å, at the energy minimum)

### C#C[C@@H]1CCCC[C@@H](NC(=O)NCC2CCC2)[C@@H]1OC, C16H26N2O2

46
C#C[C@@H]1CCCC[C@@H](NC(=O)NCC2CCC2)[C@@H]1OC
C -0.570 -1.893 4.094
H 1.770 2.475 -3.091
H -1.222 -1.925 6.674
C -0.366 -3.098 5.039
H -3.420 -1.662 -4.303
N -0.096 -0.670 2.055
H -0.947 3.834 -2.845
N 0.090 0.654 0.169
C 0.743 2.535 -1.188
H -1.777 2.217 -4.436
H 0.481 -2.304 6.987
H -1.146 -3.855 5.079
C -0.252 -2.098 6.210
H -0.197 1.415 0.760
C -2.785 -0.924 -3.881
H 1.501 4.087 -2.451
H 2.431 -1.258 -3.916
H -0.330 -0.003 5.335
H -0.196 1.491 -4.647
C -1.175 0.934 -2.835
H 2.240 -1.210 -2.145
H 1.770 0.658 -1.059
C 0.056 -1.952 2.725
C 0.737 1.013 -1.087
C 0.077 -0.999 5.176
H 1.122 -2.163 2.809
H 0.024 3.877 -4.300
H -1.637 -1.667 4.014
C 0.459 -0.509 0.808
C 1.716 -1.196 -3.101
C -2.065 -0.084 -3.401
C 0.067 0.245 -2.241
O 1.217 -1.324 0.310
H -0.250 -0.714 -1.822
C -0.847 1.974 -3.920
H 1.474 2.902 -0.465
C -0.212 3.267 -3.425
O 0.988 0.007 -3.287
H -0.385 -2.761 2.134
H 0.591 -3.581 4.839
C 1.043 3.104 -2.574
H -0.231 2.918 -0.863
H -0.973 -0.200 2.209
H 1.044 -2.057 -3.139
H -1.710 1.418 -2.010
H 1.151 -0.921 5.006

Harmonic vibrations (cm^-1): 13, 26, 40, 54, 72, 76, 84, 106, 126, 142, 146, 167, 176, 181, 212, 226, 256, 267, 277, 303, 353, 371, 381, 389, 409, 420, 432, 490, 496, 519, 579, 617, 627, 642, 645, 663, 747, 780, 782, 797, 820, 828, 869, 899, 902, 920, 939, 946, 970, 982, 987, 996, 1015, 1033, 1052, 1070, 1075, 1104, 1122, 1132, 1140, 1148, 1164, 1168, 1177, 1190, 1204, 1212, 1226, 1233, 1245, 1250, 1258, 1263, 1276, 1281, 1283, 1292, 1303, 1309, 1333, 1335, 1363, 1368, 1377, 1389, 1396, 1405, 1415, 1426, 1431, 1483, 1485, 1488, 1490, 1491, 1495, 1500, 1501, 1507, 1517, 1519, 1525, 1551, 1753, 2169, 3001, 3011, 3016, 3016, 3021, 3025, 3038, 3040, 3050, 3055, 3056, 3059, 3066, 3069, 3071, 3085, 3091, 3092, 3112, 3116, 3120, 3134, 3140, 3464, 3609, 3622
Zero-point energy: 254.8 kcal/mol
Entropy at 298.15 K (vibrations below 60 cm^-1 counted as 60): 635.1 J/(mol K)
Rotational constants (GHz): 0.652, 0.135, 0.129

### C#C[C@@H]1CCCC[C@H](NC(=O)NCC2CCC2)[C@H]1OC, C16H26N2O2

46
C#C[C@@H]1CCCC[C@H](NC(=O)NCC2CCC2)[C@H]1OC
H 3.138 3.098 3.187
H 1.240 4.756 4.052
C 0.151 -3.487 0.985
H 0.265 2.200 2.663
C -2.236 -0.483 -0.919
C -2.745 -2.173 -2.754
H -0.286 -4.392 1.396
H 1.510 2.216 -0.163
H -2.783 0.137 -0.209
C 0.800 4.254 3.191
H 1.214 4.148 1.055
C -0.105 -2.016 -0.838
C 1.769 4.269 1.987
C -1.440 -2.949 -2.849
H -3.025 -2.482 -0.633
C 1.003 2.725 3.268
H 1.056 2.253 4.246
H 3.034 0.944 2.012
C -0.904 -0.830 -0.255
N -0.097 0.382 -0.217
C 0.910 0.480 0.717
C 2.321 2.914 2.486
C -0.171 -2.231 -2.362
C 0.085 -0.988 -3.097
H 1.221 -3.641 0.821
H -1.273 -3.232 -3.890
H -0.209 4.629 3.036
H 0.031 -2.661 1.687
N 1.788 1.509 0.494
H -2.715 -1.319 -3.437
H -3.543 -2.827 -3.112
H -1.518 -3.869 -2.270
H 0.095 0.781 -1.123
H -4.139 -1.343 -1.367
H 3.671 2.216 0.970
C 0.295 0.021 -3.725
C -3.098 -1.668 -1.357
H 0.661 -2.904 -2.589
O 1.009 -0.282 1.667
H -1.093 -1.099 0.783
C 2.778 1.864 1.490
O -0.507 -3.238 -0.246
H 0.482 0.899 -4.293
H -2.047 0.147 -1.792
H 2.462 5.102 1.884
H 0.944 -1.829 -0.581

Harmonic vibrations (cm^-1): 22, 27, 45, 60, 69, 89, 101, 119, 132, 135, 149, 170, 178, 220, 243, 257, 265, 288, 296, 326, 350, 363, 374, 384, 422, 451, 465, 475, 543, 560, 575, 622, 632, 650, 655, 710, 731, 751, 755, 779, 780, 836, 858, 883, 897, 911, 924, 937, 956, 971, 975, 983, 1004, 1027, 1053, 1058, 1065, 1105, 1123, 1129, 1140, 1149, 1151, 1184, 1191, 1202, 1209, 1212, 1222, 1242, 1245, 1254, 1258, 1260, 1262, 1275, 1279, 1298, 1321, 1331, 1339, 1346, 1366, 1371, 1372, 1388, 1395, 1408, 1413, 1423, 1425, 1475, 1479, 1484, 1487, 1490, 1492, 1499, 1500, 1505, 1516, 1517, 1521, 1567, 1743, 2159, 3002, 3013, 3022, 3034, 3034, 3036, 3039, 3046, 3049, 3052, 3066, 3067, 3071, 3076, 3083, 3087, 3098, 3107, 3108, 3119, 3121, 3135, 3143, 3457, 3587, 3640
Zero-point energy: 255.3 kcal/mol
Entropy at 298.15 K (vibrations below 60 cm^-1 counted as 60): 623.4 J/(mol K)
Rotational constants (GHz): 0.648, 0.169, 0.161